# Calculated effects of one substituent (isolated molecules, 298.15 K, from a machine-learned potential, ±0.5 kcal/mol)

## Addition of hydrogen cyanide to the carbonyl group with C#N

substituent: molecule | product | reaction enthalpy (kcal/mol)
chloromethyl: NC(=O)CC(=O)CCl | N#CC(O)(CCl)CC(N)=O | -15.2
H: NC(=O)CC=O | N#CC(O)CC(N)=O | -15.2
fluoromethyl: NC(=O)CC(=O)CF | N#CC(O)(CF)CC(N)=O | -14.5
carboxymethyl: NC(=O)CC(=O)CC(=O)O | N#CC(O)(CC(N)=O)CC(=O)O | -13.6
carbamoyl: NC(=O)CC(=O)C(N)=O | N#CC(O)(CC(N)=O)C(N)=O | -13.4
2-hydroxyethyl: NC(=O)CC(=O)CCO | N#CC(O)(CCO)CC(N)=O | -11.4

## Bond dissociation enthalpy

substituent: molecule | product | bond dissociation enthalpy (kcal/mol)
4-(trifluoromethyl)phenyl: N#CCC(C=O)Cc1ccc(C(F)(F)F)cc1 | N#CC[CH]C=O + [CH2]c1ccc(C(F)(F)F)cc1 | 70.2
phenyl: N#CCC(C=O)Cc1ccccc1 | N#CC[CH]C=O + [CH2]c1ccccc1 | 70.9
dihydroxyboryl: N#CCC(C=O)CB(O)O | N#CC[CH]C=O + [CH2]B(O)O | 78.5
trimethylsilyl: C[Si](C)(C)CC(C=O)CC#N | [CH2][Si](C)(C)C + N#CC[CH]C=O | 79.1
cyclopropyl: N#CCC(C=O)CC1CC1 | N#CC[CH]C=O + [CH2]C1CC1 | 80.2
trifluoromethoxy: N#CCC(C=O)COC(F)(F)F | N#CC[CH]C=O + [CH2]OC(F)(F)F | 81.8
H: CC(C=O)CC#N | [CH3] + N#CC[CH]C=O | 82.7

substituent: molecule | product | bond dissociation enthalpy (kcal/mol)
cyclopropyl: SCCc1cccc(C2CC2)c1 | SCCc1cc[c]c(C2CC2)c1 + [H] | 112.3
isopropyl: CC(C)c1cccc(CCS)c1 | CC(C)c1[c]ccc(CCS)c1 + [H] | 112.4
benzyl: SCCc1cccc(Cc2ccccc2)c1 | SCCc1cc[c]c(Cc2ccccc2)c1 + [H] | 112.9
methoxy: COc1cccc(CCS)c1 | COc1[c]ccc(CCS)c1 + [H] | 112.9
hydroxy: Oc1cccc(CCS)c1 | Oc1[c]ccc(CCS)c1 + [H] | 113.6
formyl: O=Cc1cccc(CCS)c1 | O=Cc1[c]ccc(CCS)c1 + [H] | 113.6
carboxy: O=C(O)c1cccc(CCS)c1 | O=C(O)c1[c]ccc(CCS)c1 + [H] | 114.1
bromo: SCCc1cccc(Br)c1 | SCCc1cc[c]c(Br)c1 + [H] | 114.3